Isomers of C10H13N5O (computed, gas phase, 298.15 K, ±0.3 kcal/mol):

isomer,ΔH relative to the lowest isomer listed (kcal/mol)
Cc1cnnc([C@@H](C)[C@@H](C)c2nnon2)c1,0.0
Cc1cnnc([C@@H](C)[C@H](C)c2nnon2)c1,0.3